Calculated vibrations (isolated molecules, harmonic)

COC(=O)[C@@H](S[C@H]1COC[C@H](B(O)O)C1)c1ccnnc1, C12H17BN2O5S:

Harmonic vibrations (cm^-1): 18, 26, 34, 44, 49, 65, 76, 104, 137, 149, 152, 163, 198, 208, 238, 264, 276, 277, 318, 325, 362, 371, 376, 391, 436, 451, 503, 520, 586, 608, 665, 679, 688, 723, 740, 756, 769, 781, 819, 857, 870, 893, 895, 907, 925, 932, 944, 951, 993, 1001, 1013, 1031, 1043, 1063, 1071, 1103, 1117, 1119, 1120, 1145, 1170, 1186, 1187, 1200, 1215, 1222, 1225, 1259, 1264, 1277, 1306, 1314, 1333, 1340, 1356, 1372, 1382, 1403, 1418, 1425, 1454, 1478, 1486, 1491, 1497, 1500, 1507, 1517, 1597, 1629, 1796, 2999, 3007, 3013, 3054, 3064, 3067, 3093, 3096, 3106, 3125, 3152, 3174, 3188, 3196, 3228, 3719, 3848
Zero-point energy: 189.1 kcal/mol
Entropy at 298.15 K (vibrations below 60 cm^-1 counted as 60): 623.5 J/(mol K)
Rotational constants (GHz): 0.541, 0.152, 0.142

C=C[C@@H](CC(C)=O)S/C=C\Oc1ccccc1, C14H16O2S:

Harmonic vibrations (cm^-1): 16, 26, 35, 62, 64, 72, 98, 115, 138, 154, 177, 201, 236, 272, 322, 351, 378, 419, 426, 464, 500, 508, 527, 536, 604, 615, 622, 675, 703, 718, 758, 765, 783, 830, 839, 884, 910, 922, 927, 937, 948, 981, 996, 1001, 1017, 1022, 1028, 1044, 1058, 1083, 1100, 1150, 1172, 1185, 1188, 1224, 1241, 1269, 1285, 1301, 1324, 1329, 1353, 1376, 1379, 1399, 1454, 1471, 1482, 1485, 1492, 1530, 1639, 1644, 1677, 1684, 1775, 3033, 3042, 3064, 3100, 3105, 3152, 3160, 3165, 3171, 3186, 3190, 3194, 3204, 3208, 3215, 3243
Zero-point energy: 167.0 kcal/mol
Entropy at 298.15 K (vibrations below 60 cm^-1 counted as 60): 570.3 J/(mol K)
Rotational constants (GHz): 0.827, 0.202, 0.174

CC(=O)O[C@@H](C[C@@H]1CC[C@]2([Si](C)(C)C)C[C@H]3OC[C@]32N1)C(C)(F)F, C17H29F2NO3Si:

Harmonic vibrations (cm^-1): 24, 31, 33, 55, 57, 62, 64, 74, 85, 99, 104, 119, 135, 137, 169, 174, 183, 202, 206, 218, 228, 240, 244, 267, 273, 278, 300, 318, 337, 347, 377, 398, 403, 414, 433, 459, 475, 508, 538, 544, 559, 604, 625, 636, 649, 679, 682, 687, 696, 701, 746, 760, 770, 822, 830, 853, 858, 858, 862, 870, 882, 902, 928, 936, 952, 963, 985, 993, 1003, 1012, 1015, 1042, 1049, 1070, 1071, 1076, 1114, 1124, 1129, 1146, 1165, 1174, 1180, 1198, 1216, 1225, 1234, 1238, 1267, 1275, 1278, 1286, 1289, 1298, 1299, 1305, 1317, 1326, 1346, 1364, 1375, 1385, 1403, 1409, 1413, 1424, 1439, 1456, 1460, 1461, 1468, 1470, 1471, 1472, 1478, 1479, 1487, 1489, 1490, 1496, 1500, 1501, 1524, 1796, 2961, 2999, 3023, 3024, 3024, 3029, 3039, 3045, 3058, 3062, 3063, 3069, 3090, 3093, 3102, 3103, 3104, 3105, 3105, 3111, 3113, 3113, 3115, 3129, 3138, 3160, 3163, 3181, 3555
Zero-point energy: 279.1 kcal/mol
Entropy at 298.15 K (vibrations below 60 cm^-1 counted as 60): 746.2 J/(mol K)
Rotational constants (GHz): 0.425, 0.126, 0.121

Fc1ccc(BCc2ccc(Cl)cc2)cc1, C13H11BClF:

Harmonic vibrations (cm^-1): 17, 26, 41, 76, 112, 134, 212, 252, 294, 319, 361, 388, 396, 414, 418, 426, 485, 516, 517, 640, 642, 645, 697, 720, 726, 800, 828, 833, 837, 839, 845, 873, 905, 959, 975, 979, 992, 1003, 1034, 1035, 1073, 1114, 1120, 1127, 1145, 1179, 1196, 1202, 1215, 1272, 1299, 1309, 1323, 1327, 1336, 1428, 1436, 1481, 1526, 1546, 1618, 1624, 1640, 1643, 2593, 3059, 3114, 3176, 3181, 3184, 3186, 3210, 3211, 3214, 3215
Zero-point energy: 128.3 kcal/mol
Entropy at 298.15 K (vibrations below 60 cm^-1 counted as 60): 495.2 J/(mol K)
Rotational constants (GHz): 0.998, 0.183, 0.169